Conformers, computed (isolated molecules, atoms numbered as in the SMILES, hydrogens last, ±0.1 kcal/mol):

C=C(CCl)CO/C=C/Br:

conformer	shape	ΔE (kcal/mol)
1	C1-C2-C3-Cl4 -116°; C1-C2-C5-O6 -125°; C2-C5-O6-C7 -177°; C5-O6-C7-C8 -1°	0.00
2	C1-C2-C3-Cl4 -115°; C1-C2-C5-O6 -138°; C2-C5-O6-C7 73°; C5-O6-C7-C8 -1°	0.50
3	C1-C2-C3-Cl4 4°; C1-C2-C5-O6 126°; C2-C5-O6-C7 179°; C5-O6-C7-C8 0°	1.17
4	C1-C2-C3-Cl4 -119°; C1-C2-C5-O6 -9°; C2-C5-O6-C7 -79°; C5-O6-C7-C8 5°	1.35

C=C(CCl)CO/C=C\Br:

conformer	shape	ΔE (kcal/mol)
1	C1-C2-C3-Cl4 -115°; C1-C2-C5-O6 -126°; C2-C5-O6-C7 69°; C5-O6-C7-C8 -153°	0.00
2	C1-C2-C3-Cl4 -115°; C1-C2-C5-O6 7°; C2-C5-O6-C7 79°; C5-O6-C7-C8 -166°	0.39
3	C1-C2-C3-Cl4 -117°; C1-C2-C5-O6 -126°; C2-C5-O6-C7 -170°; C5-O6-C7-C8 -180°	0.48
4	C1-C2-C3-Cl4 -3°; C1-C2-C5-O6 -129°; C2-C5-O6-C7 67°; C5-O6-C7-C8 -154°	0.86

C[C@]1(OCc2nncs2)CCC[C@H]([C@@H](O)[Si](C)(C)C)[C@@H]1NN:

conformer	shape	ΔE (kcal/mol)
1	C1-C2-O3-C4 49°; C2-O3-C4-C5 155°; O3-C4-C5-N6 179°; C12-C13-C14-O15 60°; C13-C14-O15-H37 -58°; C1 on C2 equatorial; O3 on C2 axial; C14 on C13 equatorial; N21 on C20 axial	0.00
2	C1-C2-O3-C4 47°; C2-O3-C4-C5 159°; O3-C4-C5-N6 164°; C12-C13-C14-O15 -62°; C13-C14-O15-H37 -64°; C1 on C2 equatorial; O3 on C2 axial; C14 on C13 equatorial; N21 on C20 axial	0.76
3	C1-C2-O3-C4 -62°; C2-O3-C4-C5 -163°; O3-C4-C5-N6 -159°; C12-C13-C14-O15 -37°; C13-C14-O15-H37 173°; C1 on C2 equatorial; O3 on C2 axial; C14 on C13 equatorial; N21 on C20 axial; hydrogen bond N22-H···O15 2.02 Å	3.11
4	C1-C2-O3-C4 64°; C2-O3-C4-C5 -159°; O3-C4-C5-N6 -164°; C12-C13-C14-O15 -46°; C13-C14-O15-H37 -32°; C1 on C2 equatorial; O3 on C2 axial; C14 on C13 equatorial; N21 on C20 axial	3.35
5	C1-C2-O3-C4 64°; C2-O3-C4-C5 -81°; O3-C4-C5-N6 -45°; C12-C13-C14-O15 52°; C13-C14-O15-H37 -170°; C1 on C2 equatorial; O3 on C2 axial; C14 on C13 equatorial; N21 on C20 axial	5.64

CS(=O)(=O)CO/C=C/CF:

conformer	shape	ΔE (kcal/mol)
1	C1-S2-C5-O6 57°; S2-C5-O6-C7 80°; C5-O6-C7-C8 -177°; C7-C8-C9-F10 114°	0.00
2	C1-S2-C5-O6 -58°; S2-C5-O6-C7 -80°; C5-O6-C7-C8 -176°; C7-C8-C9-F10 -113°	0.02
3	C1-S2-C5-O6 -56°; S2-C5-O6-C7 -93°; C5-O6-C7-C8 13°; C7-C8-C9-F10 113°	0.38
4	C1-S2-C5-O6 57°; S2-C5-O6-C7 177°; C5-O6-C7-C8 -1°; C7-C8-C9-F10 -113°	0.66
5	C1-S2-C5-O6 53°; S2-C5-O6-C7 93°; C5-O6-C7-C8 -15°; C7-C8-C9-F10 -2°	1.16